Geometry, computed (isolated molecules, Å, at the energy minimum):

24
C10H10N2OS
C 0.694 -1.908 -0.768
C 0.363 2.670 0.691
N 1.613 -1.013 -1.459
H -0.183 -0.869 2.143
H 2.304 -1.251 0.550
H -1.030 -3.808 -2.013
H 0.959 -2.957 -0.717
N -1.580 4.533 2.934
H 1.587 1.710 -0.778
H -0.447 -2.565 -3.173
H -2.192 -2.722 -2.818
S -1.062 -1.607 -1.084
C -0.444 2.489 1.815
C -1.074 3.620 2.433
C -0.027 0.123 1.740
C 0.773 0.293 0.612
H 0.506 3.662 0.290
C 0.968 1.573 0.097
H -1.268 1.081 3.211
O -1.106 -0.268 -1.727
H 1.025 -0.301 -1.906
C -1.187 -2.808 -2.414
C 1.445 -0.889 -0.002
C -0.639 1.212 2.343
SMILES: C[S@](=O)[C@H]1N[C@H]1c1ccc(C#N)cc1

24
C10H10N2OS
C 0.870 1.917 0.530
H -0.166 -1.128 -2.506
C 2.190 1.274 2.434
H 0.424 2.688 -0.083
H -3.995 -2.150 -2.799
C -1.266 -0.706 -0.878
H -2.356 -2.730 -2.382
C 2.031 -0.071 2.092
S -2.641 -0.398 -2.000
H -3.559 -2.401 -1.088
C 0.701 0.576 0.186
H 1.177 -1.449 0.683
O -1.984 -0.112 -3.302
C 1.610 2.270 1.648
N 3.580 1.919 4.525
C 1.289 -0.414 0.972
C 2.959 1.631 3.590
H 1.744 3.308 1.915
N -0.035 -1.164 -1.493
H -0.223 0.989 -1.757
C -0.118 0.222 -0.999
C -3.191 -2.106 -2.070
H -1.535 -1.132 0.082
H 2.492 -0.834 2.701
SMILES: C[S@](=O)[C@H]1N[C@@H]1c1ccc(C#N)cc1

24
C10H10N2OS
C 3.496 -0.284 -1.376
N -3.603 3.718 2.324
H -2.255 0.604 3.083
H -0.602 -2.517 -0.237
H -1.023 -1.285 2.069
H -0.981 0.739 -1.696
C 1.288 -1.524 -0.627
H 0.381 -2.213 -2.326
H -2.228 2.641 -0.685
C -0.188 -1.542 -0.462
H 4.200 0.534 -1.251
C -2.319 1.734 1.258
C -1.983 0.626 2.038
H 1.847 -2.441 -0.476
C -1.295 -0.431 1.464
C -1.964 1.778 -0.091
C -3.029 2.833 1.847
H 3.991 -1.236 -1.193
C -0.936 -0.392 0.116
H 3.046 -0.248 -2.367
N 0.417 -1.359 -1.785
O 2.804 -0.388 1.172
S 2.207 -0.064 -0.144
C -1.272 0.716 -0.656
SMILES: C[S@](=O)[C@@H]1N[C@@H]1c1ccc(C#N)cc1

60
C17H36N2O3SSi
H -1.222 -3.222 4.283
H -2.035 -1.573 2.081
C -0.337 -0.570 0.058
H -0.414 3.097 1.456
S -2.517 0.695 -3.123
H -1.344 -0.408 -0.332
C 3.505 -1.072 1.284
H 3.844 1.266 0.007
C -1.170 -0.514 3.803
C 1.663 -1.151 -3.113
C -1.154 -0.404 -3.136
N 1.978 0.343 -0.046
H 0.835 1.623 -4.536
H -2.648 2.233 1.938
C -0.722 0.933 3.482
H -2.975 0.518 2.137
C 0.606 0.456 -0.620
O -2.939 0.877 -1.766
H 0.324 1.074 3.761
C -1.045 -1.306 2.473
O -2.200 1.818 -3.948
H 0.637 2.645 -0.718
H 4.345 -0.386 1.194
H 1.481 -2.080 -2.572
H 2.563 2.277 -0.628
C 2.948 1.261 -0.611
H -1.312 1.681 4.013
H 0.717 -0.364 1.889
H -1.457 -1.293 -2.580
H -0.527 -0.974 4.553
C -0.325 -0.341 1.556
H 3.910 -2.081 1.366
H -2.189 -0.537 4.186
H 3.109 -1.283 -0.818
Si 0.547 0.234 -2.526
C -0.010 2.098 1.267
H -4.003 0.335 -4.727
C 0.050 1.856 -0.248
H 1.003 2.066 1.673
N -3.713 -0.150 -3.890
H 1.481 -1.337 -4.173
H -0.322 -4.385 3.289
O -0.277 -2.493 2.581
H -1.897 -3.774 2.735
C 0.943 1.797 -3.464
H -1.019 -0.691 -4.181
H -0.951 1.941 -0.675
H 2.717 -0.900 -2.997
H 0.265 2.608 -3.200
H 2.970 -0.841 2.204
H 1.775 -1.719 0.235
H -2.551 1.152 0.552
H 1.966 2.120 -3.272
H -0.071 -1.601 -0.185
C 2.564 -0.988 0.090
C -0.971 -3.514 3.259
H -4.485 -0.320 -3.262
C -0.861 1.037 1.958
H 3.260 0.993 -1.634
C -2.341 1.236 1.616
SMILES: CCN(C)[C@]1([Si](C)(C)CS(N)(=O)=O)CC[C@]2(C)CC[C@H](OC)[C@H]2C1